Geometry and vibrations of Cc1nnnn1CNP(C)C, C5H12N5P, calculated (gas phase, Å, at the energy minimum)

23
Cc1nnnn1CNP(C)C
N 0.1248 0.8526 -1.4978
H -3.0844 1.7420 -1.0274
H 1.9231 -0.8369 -0.2577
C 0.3900 -0.5858 -1.5738
H 1.0609 -0.7387 -2.4148
N 1.1503 1.7245 -1.4658
H 0.8641 -3.3419 1.5810
C 0.9610 -2.3487 2.0136
N 0.9628 -1.1340 -0.3824
P -0.0085 -1.1541 1.0323
C 0.4781 0.3857 1.9050
H 0.0411 0.3834 2.9043
H 1.5624 0.4727 1.9945
H 0.5736 -2.3720 3.0318
H -2.6361 0.4692 -2.1697
H -0.5642 -1.0662 -1.7773
C -1.0156 1.5315 -1.2795
H -2.4455 0.1968 -0.4344
H 2.0166 -2.0732 2.0482
C -2.3763 0.9435 -1.2245
H 0.0980 1.2581 1.3735
N 0.6376 2.8866 -1.2498
N -0.7136 2.8049 -1.1294

Frequencies (harmonic, cm-1): 40, 52, 66, 120, 143, 178, 197, 228, 234, 262, 278, 285, 333, 413, 507, 591, 668, 690, 700, 725, 730, 765, 778, 832, 882, 906, 968, 993, 1022, 1031, 1078, 1105, 1140, 1186, 1262, 1288, 1321, 1334, 1349, 1404, 1419, 1446, 1456, 1461, 1463, 1473, 1481, 1484, 1496, 1524, 1574, 3022, 3028, 3052, 3090, 3110, 3115, 3121, 3122, 3141, 3150, 3164, 3519
Zero-point energy: 5.083 eV
Entropy at 298.15 K (vibrations below 60 cm^-1 counted as 60): 462.4 J/(mol K)
Rotational constants (GHz): 1.751, 0.624, 0.610